Calculated geometry (gas phase, Å, at the energy minimum)

37
C15H15NO5S
H 4.744 1.639 2.848
C 2.555 1.270 0.250
C 1.453 1.338 2.387
C 2.623 1.500 3.099
H -3.190 -4.327 -1.589
C 3.792 1.517 2.353
H 2.610 1.617 4.172
C -0.680 1.175 2.011
H 2.469 -0.523 -1.832
C -2.046 1.162 2.222
H -1.507 -4.412 -1.056
H 3.386 2.079 -1.512
H -1.644 -2.073 -0.222
O 0.221 1.353 2.996
N -2.307 0.677 -0.107
H 4.661 1.486 0.397
C -0.989 0.680 -0.268
C 2.673 1.296 -1.256
C -0.077 1.000 0.752
H 1.728 1.560 -1.727
C -1.912 -0.795 -2.578
H -2.813 -0.256 -2.284
H -3.902 0.940 1.164
C 1.362 1.168 0.995
O -1.920 -2.138 -2.270
C 3.742 1.422 0.963
C -2.364 -2.452 -0.952
O 3.205 0.097 -1.780
H -2.802 -4.243 0.135
H -3.325 -1.965 -0.767
C -2.823 0.940 1.100
H -2.471 1.317 3.201
O -0.331 1.273 -2.740
O 0.578 -0.809 -1.703
C -2.473 -3.953 -0.861
S -0.500 0.124 -1.896
H -1.725 -0.685 -3.646

Structure: CCOCS(=O)(=O)c1nccc2oc3cccc(CO)c3c12

38
C12H19BrN2O3S
O -0.224 1.954 1.772
H 2.469 3.896 1.767
C 1.630 3.360 1.326
C -0.991 1.184 2.649
Br -1.440 -2.727 -1.915
H 0.946 -0.261 1.126
C -0.623 -1.336 -0.834
N -0.065 1.014 -4.537
C 0.300 -1.009 1.577
H 1.065 -0.098 -0.746
H 0.909 -1.884 1.811
H 1.406 -2.717 -2.268
H 2.672 -1.541 -1.909
H 0.493 3.292 3.161
H 2.019 2.672 0.577
C 1.729 -1.955 -1.561
H -1.123 -3.439 1.304
C 0.875 2.610 2.395
O 1.593 0.338 -3.318
H -2.102 -0.722 -3.031
C -1.697 -2.514 1.233
H -2.026 -2.238 2.234
S -0.189 -0.354 3.196
H -1.913 0.944 2.129
H -1.225 1.724 3.571
H -2.600 -0.458 -0.318
H 1.887 -2.427 -0.592
C -0.574 0.289 -3.490
H -2.574 -2.704 0.621
H 0.980 4.077 0.830
O -1.907 0.155 -3.384
C -1.534 -0.349 -0.173
C 0.678 -0.853 -1.436
C 0.475 -0.126 -2.728
H -1.171 0.670 -0.135
H 1.511 1.870 2.887
C -0.845 -1.404 0.668
N 1.188 1.067 -4.461

Structure: CCOCSC[C@@]1(C)C[C@@]1(Br)[C@@H](C)c1onnc1O

38
C12H19BrN2O3S
S 1.948 -0.257 -0.325
H 1.990 4.018 -0.048
H 0.070 3.957 -2.433
N -0.837 -1.698 -3.276
C -1.391 -1.211 -1.187
O -1.256 -2.246 -2.022
H 3.221 1.535 -1.124
H 2.117 -2.819 0.848
C -0.696 -1.750 2.513
H -1.835 -0.375 0.633
C 1.640 3.626 -1.008
H 2.731 1.821 0.565
C -1.824 -1.388 0.225
O -1.146 1.192 -1.449
H 2.393 -2.023 2.399
H 0.639 5.418 -1.617
N -0.761 -0.449 -3.154
H -0.614 -2.513 3.273
C -3.250 -1.933 0.316
C 0.473 -1.608 1.561
C 0.881 -0.209 1.149
Br -0.901 -4.074 0.733
C -1.095 -0.081 -1.875
H -3.538 -2.057 1.360
H -1.244 -0.862 2.803
H -3.329 -2.896 -0.181
H 2.458 3.713 -1.730
H -0.394 4.269 -0.758
H -3.940 -1.238 -0.159
H 0.022 0.427 0.942
H 1.342 -3.440 2.303
H 1.457 0.239 1.962
C 2.393 1.467 -0.414
H -0.241 1.545 -1.358
C -0.846 -2.179 1.082
O 1.300 2.251 -0.854
C 0.412 4.362 -1.483
C 1.647 -2.533 1.788

Structure: CCOCSC[C@@]1(C)C[C@@]1(Br)[C@H](C)c1onnc1O

38
C12H19BrN2O3S
N -3.274 0.967 2.928
H 0.611 0.839 1.832
H 4.559 1.938 0.117
O 2.161 1.782 -2.174
H -2.966 -0.763 -1.997
C -0.329 -0.105 -1.953
H -0.767 -0.169 -2.950
H 3.946 0.510 -0.730
C -1.091 -1.005 -1.013
C 2.741 2.267 -0.970
H 0.847 3.378 -2.262
S -0.420 1.611 -1.363
H 0.234 -2.743 -1.463
H 4.729 1.805 -1.638
Br 1.430 -0.981 0.547
H -0.119 -3.422 2.160
H 2.856 3.354 -1.040
C 4.077 1.589 -0.795
H -2.107 -2.206 1.254
C -1.700 -0.359 2.096
H -1.386 -3.208 -0.755
O -3.019 -0.302 2.377
O 0.062 1.362 2.431
H 0.360 -1.952 3.015
C -1.207 -1.658 1.537
C -1.174 0.844 2.456
N -2.191 1.610 2.958
H -1.175 -2.731 3.404
H 0.651 2.072 -3.456
H -2.779 0.283 -0.590
C 0.885 2.297 -2.418
C -2.576 -0.715 -0.980
C -0.486 -2.493 2.596
C -0.632 -2.443 -0.892
H -3.129 -1.432 -0.379
C -0.419 -1.491 0.249
H 0.722 -0.380 -2.009
H 2.075 2.051 -0.131

Structure: CCOCSC[C@@]1(C)C[C@]1(Br)[C@@H](C)c1onnc1O

31
C8H17N3OSSi
H -0.460 2.370 2.543
H -0.592 4.012 1.904
C 2.694 -3.192 -1.337
O 1.425 -3.519 0.633
H 1.792 -1.639 -0.129
C 1.127 2.336 -0.334
H 1.673 1.690 0.355
H 0.692 -2.032 1.873
H -2.032 3.001 2.056
C 1.575 -2.653 -0.482
N -2.428 -1.287 -0.470
H 3.624 -3.224 -0.774
S -1.241 -3.146 1.041
C -0.970 2.993 1.809
H -1.399 4.315 -1.196
N -2.289 0.045 -0.665
H -1.547 2.861 -2.174
C -1.458 -1.531 0.399
H 0.565 -3.731 2.426
H 1.546 3.341 -0.264
H 2.460 -4.199 -1.676
H 0.638 -2.617 -1.046
C -1.266 0.550 0.052
Si -0.682 2.335 0.094
N -0.718 -0.445 0.751
H -2.758 3.233 -0.938
H 1.295 1.967 -1.346
C 0.501 -3.063 1.572
C -1.692 3.265 -1.171
H -2.909 0.520 -1.296
H 2.837 -2.557 -2.211

Structure: CCOCSc1n[nH]c([Si](C)(C)C)n1

46
C11H24N5O4PSi
H 0.513 -0.322 -2.872
C 3.160 -0.064 0.131
O -1.545 -1.201 -1.856
N 0.529 0.089 1.826
C 1.336 -2.425 -0.428
H -3.158 3.280 -0.375
H -3.002 2.143 -2.647
H 2.260 -0.619 -2.950
H 0.502 -5.293 2.925
C 0.901 -4.068 1.211
H -0.964 -0.151 3.167
C -1.853 4.542 0.663
H -0.013 -4.336 0.670
C -2.226 2.795 -3.043
O -1.857 1.136 -0.561
O 1.203 -2.705 0.963
N -1.568 -1.225 -0.639
C 0.216 1.821 0.092
H 1.717 -4.694 0.831
H 1.201 2.159 -0.224
C -1.340 0.061 0.135
N -0.691 1.891 -1.045
H 2.222 -2.934 -0.834
C -2.423 4.057 -0.585
H -0.120 2.406 0.952
C 1.472 -0.083 -2.416
H 0.053 1.085 3.477
H 3.281 1.019 0.177
H 1.650 0.985 -2.542
H 3.974 -0.466 -0.475
C 0.166 0.322 0.434
H -1.635 2.243 -3.770
N -0.445 0.607 2.740
O -1.726 -2.223 0.051
H -2.919 4.882 -1.097
H 0.678 -0.902 1.973
H 3.256 -0.455 1.142
H 1.629 -3.966 3.229
H -1.910 -0.083 1.047
C 0.723 -4.252 2.697
Si 1.528 -0.558 -0.619
H -2.680 3.651 -3.542
N -1.361 4.905 1.645
P -1.106 3.393 -1.734
H 0.471 -2.810 -0.979
H -0.102 -3.639 3.058

Structure: CCOC[Si](C)(C)[C@@]1(NN)CN([P@@](C)CC#N)O[C@H]1[N+](=O)[O-]